**Isomers of C10H14O3, calculated (gas phase, 298.15 K, ±0.2 kcal/mol)**

isomer: ΔH relative to the lowest isomer listed (kcal/mol)
- O=C[C@@H](/C=C/CC(=O)O)C1CCC1: 0.0
- O=C[C@@H](/C=C\CC(=O)O)C1CCC1: 1.1